Relaxed molecules: calculated positions (Å); atoms in the order of the SMILES, hydrogens last

atom x y z
C1 0.754 -1.785 -3.958
C2 1.016 -1.774 -2.521
C3 1.241 -1.768 -1.336
C4 1.506 -1.720 0.099
C5 0.886 -0.504 0.783
O6 1.565 0.175 1.538
C7 -0.525 -0.258 0.505
C8 -1.244 0.674 1.159
O9 -2.534 0.872 0.847
C10 -0.737 1.559 2.244
C11 -0.769 3.008 2.048
O12 -1.778 2.357 2.834
H13 0.026 -1.021 -4.220
H14 0.364 -2.750 -4.273
H15 1.668 -1.588 -4.515
H16 2.575 -1.693 0.301
H17 1.095 -2.612 0.579
H18 -1.016 -0.848 -0.256
H19 -2.875 1.505 1.500
H20 -0.018 1.139 2.928
H21 -1.118 3.402 1.102
H22 -0.086 3.629 2.612

Bonds of each atom but hydrogen, with their lengths:
C1: C2 1.461, H13 1.087, H14 1.087, H15 1.088
C2: C1 1.461, C3 1.206
C3: C2 1.206, C4 1.460
C4: C3 1.460, C5 1.527, H16 1.088, H17 1.093
C5: C4 1.527, O6 1.222, C7 1.459
O6: C5 1.222
C7: C5 1.459, C8 1.347, H18 1.081
C8: C7 1.347, O9 1.342, C10 1.489
O9: C8 1.342, H19 0.971
C10: C8 1.489, C11 1.463, O12 1.438, H20 1.078
C11: C10 1.463, O12 1.435, H21 1.083, H22 1.082
O12: C10 1.438, C11 1.435

Double bonds: C5=O6, C7=C8
Triple bond: C2#C3

C7=C8 E: C5 and O9 on opposite sides

SMILES: CC#CCC(=O)/C=C(/O)[C@H]1CO1

---

atom x y z
N1 -0.733 -0.656 -2.306
C2 -0.481 -0.016 -1.096
C3 -0.384 -0.611 0.097
C4 -0.002 0.131 1.317
C5 1.347 0.677 1.517
O6 0.250 1.528 1.167
H7 -1.131 -1.576 -2.220
H8 -1.236 -0.097 -2.973
H9 -0.297 1.048 -1.171
H10 -0.577 -1.672 0.207
H11 -0.564 -0.112 2.213
H12 2.076 0.533 0.729
H13 1.732 0.823 2.518

Bonds of each atom but hydrogen, with their lengths:
N1: C2 1.392, H7 1.006, H8 1.005
C2: N1 1.392, C3 1.337, H9 1.082
C3: C2 1.337, C4 1.478, H10 1.084
C4: C3 1.478, C5 1.469, O6 1.427, H11 1.085
C5: C4 1.469, O6 1.432, H12 1.083, H13 1.082
O6: C4 1.427, C5 1.432

Double bond: C2=C3

C2=C3 E: N1 and C4 on opposite sides

SMILES: N/C=C/[C@H]1CO1

---

atom x y z
N1 -3.233 1.699 -3.276
N2 -2.706 1.118 -2.458
N3 -2.048 0.450 -1.653
C4 -2.551 0.577 -0.263
C5 -1.618 -0.182 0.662
C6 -0.602 0.885 1.078
C7 0.574 1.043 0.103
C8 1.395 -0.210 -0.026
C9 1.232 -1.063 -1.117
C10 1.967 -2.240 -1.214
C11 2.875 -2.582 -0.218
C12 3.047 -1.737 0.874
C13 2.311 -0.562 0.967
C14 -1.484 2.130 1.113
O15 -2.541 1.916 0.164
H16 -3.582 0.224 -0.240
H17 -2.182 -0.517 1.531
H18 -1.173 -1.046 0.178
H19 -0.206 0.669 2.071
H20 0.192 1.333 -0.876
H21 1.204 1.858 0.464
H22 0.521 -0.800 -1.890
H23 1.832 -2.890 -2.069
H24 3.448 -3.494 -0.294
H25 3.755 -1.992 1.650
H26 2.454 0.096 1.816
H27 -1.933 2.278 2.096
H28 -0.949 3.036 0.828

Bonds of each atom but hydrogen, with their lengths:
N1: N2 1.133
N2: N1 1.133, N3 1.236
N3: N2 1.236, C4 1.484
C4: N3 1.484, C5 1.517, O15 1.405, H16 1.090
C5: C4 1.517, C6 1.531, H17 1.089, H18 1.086
C6: C5 1.531, C7 1.536, C14 1.526, H19 1.091
C7: C6 1.536, C8 1.504, H20 1.090, H21 1.092
C8: C7 1.504, C9 1.394, C13 1.396
C9: C8 1.394, C10 1.391, H22 1.083
C10: C9 1.391, C11 1.390, H23 1.082
C11: C10 1.390, C12 1.391, H24 1.080
C12: C11 1.391, C13 1.390, H25 1.081
C13: C8 1.396, C12 1.390, H26 1.084
C14: C6 1.526, O15 1.437, H27 1.091, H28 1.090
O15: C4 1.405, C14 1.437

Double bonds: N1=N2, N2=N3
Aromatic bonds: C8:C9, C8:C13, C9:C10, C10:C11, C11:C12, C12:C13

C6 [C@@H]: H19, C7, C14 clockwise seen from C5

SMILES: [N-]=[N+]=N[C@H]1C[C@@H](Cc2ccccc2)CO1

---

atom x y z
O1 0.120 1.582 -0.469
C2 -0.078 0.381 -0.480
C3 -0.813 -0.297 0.663
C4 -1.150 0.706 1.749
C5 0.101 1.210 2.395
O6 1.189 0.749 2.374
N7 -0.112 2.490 3.254
O8 -1.275 2.807 3.465
O9 0.881 3.050 3.659
C10 0.376 -0.461 -1.588
C11 0.239 -1.819 -1.758
C12 0.823 -2.276 -2.961
C13 1.392 -1.252 -3.673
S14 1.223 0.257 -2.899
H15 -0.192 -1.104 1.052
H16 -1.725 -0.750 0.274
H17 -1.764 0.256 2.532
H18 -1.709 1.553 1.360
H19 -0.260 -2.460 -1.046
H20 0.829 -3.304 -3.285
H21 1.906 -1.317 -4.618

Bonds of each atom but hydrogen, with their lengths:
O1: C2 1.217
C2: O1 1.217, C3 1.519, C10 1.464
C3: C2 1.519, C4 1.516, H15 1.090, H16 1.090
C4: C3 1.516, C5 1.495, H17 1.092, H18 1.087
C5: C4 1.495, O6 1.182, N7 1.556
O6: C5 1.182
N7: C5 1.556, O8 1.224, O9 1.210
O8: N7 1.224
O9: N7 1.210
C10: C2 1.464, C11 1.375, S14 1.718
C11: C10 1.375, C12 1.413, H19 1.080
C12: C11 1.413, C13 1.371, H20 1.078
C13: C12 1.371, S14 1.704, H21 1.078
S14: C10 1.718, C13 1.704

Double bonds: O1=C2, C5=O6, N7=O8
Aromatic bonds: C10:C11, C10:S14, C11:C12, C12:C13, C13:S14

SMILES: O=C(CCC(=O)[N+](=O)[O-])c1cccs1

---

atom x y z
C1 -1.236 -1.380 -3.454
C2 -0.655 -0.263 -3.022
C3 0.192 -0.159 -1.789
O4 0.294 -1.443 -1.203
C5 1.210 -1.474 -0.125
C6 1.259 -2.896 0.345
C7 1.926 -3.407 1.377
C8 2.793 -2.648 2.320
F9 2.930 -1.359 1.990
F10 2.308 -2.687 3.569
F11 4.025 -3.174 2.372
C12 -0.387 0.860 -0.828
C13 0.268 2.058 -0.567
C14 -0.279 2.987 0.311
C15 -1.486 2.735 0.958
C16 -2.080 3.746 1.898
C17 -2.133 1.525 0.699
C18 -1.597 0.601 -0.188
H19 -1.846 -1.374 -4.344
H20 -1.107 -2.314 -2.928
H21 -0.794 0.670 -3.555
H22 1.196 0.184 -2.077
H23 2.197 -1.140 -0.462
H24 0.889 -0.802 0.674
H25 0.665 -3.575 -0.255
H26 1.866 -4.462 1.600
H27 1.217 2.264 -1.049
H28 0.246 3.915 0.504
H29 -1.321 4.157 2.563
H30 -2.517 4.578 1.344
H31 -2.864 3.301 2.507
H32 -3.069 1.307 1.198
H33 -2.111 -0.331 -0.385

Bonds of each atom but hydrogen, with their lengths:
C1: C2 1.331, H19 1.079, H20 1.080
C2: C1 1.331, C3 1.500, H21 1.083
C3: C2 1.500, O4 1.415, C12 1.516, H22 1.099
O4: C3 1.415, C5 1.415
C5: O4 1.415, C6 1.498, H23 1.095, H24 1.092
C6: C5 1.498, C7 1.331, H25 1.083
C7: C6 1.331, C8 1.489, H26 1.080
C8: C7 1.489, F9 1.338, F10 1.340, F11 1.341
F9: C8 1.338
F10: C8 1.340
F11: C8 1.341
C12: C3 1.516, C13 1.390, C18 1.393
C13: C12 1.390, C14 1.390, H27 1.084
C14: C13 1.390, C15 1.392, H28 1.084
C15: C14 1.392, C16 1.503, C17 1.396
C16: C15 1.503, H29 1.090, H30 1.091, H31 1.088
C17: C15 1.396, C18 1.388, H32 1.083
C18: C12 1.393, C17 1.388, H33 1.082

Double bonds: C1=C2, C6=C7
Aromatic bonds: C12:C13, C12:C18, C13:C14, C14:C15, C15:C17, C17:C18

C3 [C@H]: H22, O4, C12 anticlockwise seen from C2
C6=C7 Z: C5 and C8 on the same side

SMILES: C=C[C@H](OC/C=C\C(F)(F)F)c1ccc(C)cc1

---

atom x y z
C1 -0.046 -1.493 -2.507
C2 -1.011 -0.739 -1.638
N3 -0.788 -0.140 -0.542
C4 0.568 -0.142 0.009
N5 0.668 0.585 1.249
C6 0.345 1.991 1.076
C7 -0.152 -0.010 2.290
H8 -0.398 -2.516 -2.641
H9 -0.012 -1.038 -3.497
H10 0.960 -1.522 -2.102
H11 -2.037 -0.706 -2.004
H12 0.893 -1.169 0.197
H13 1.261 0.313 -0.703
H14 0.532 2.518 2.010
H15 -0.700 2.150 0.785
H16 0.988 2.419 0.307
H17 -1.224 0.039 2.062
H18 0.127 -1.055 2.419
H19 0.029 0.511 3.229

Bonds of each atom but hydrogen, with their lengths:
C1: C2 1.502, H8 1.090, H9 1.090, H10 1.085
C2: C1 1.502, N3 1.269, H11 1.090
N3: C2 1.269, C4 1.464
C4: N3 1.464, N5 1.441, H12 1.093, H13 1.093
N5: C4 1.441, C6 1.453, C7 1.453
C6: N5 1.453, H14 1.089, H15 1.096, H16 1.090
C7: N5 1.453, H17 1.097, H18 1.089, H19 1.089

Double bond: C2=N3

C2=N3 Z: C1 and C4 on the same side

SMILES: C/C=N\CN(C)C

---

atom x y z
C1 -0.329 -3.063 -0.807
C2 0.788 -2.949 -1.808
O3 1.240 -3.903 -2.399
C4 1.326 -1.556 -2.110
N5 1.280 -0.632 -1.002
C6 0.240 0.212 -0.826
O7 -0.753 0.225 -1.526
C8 0.445 1.216 0.313
N9 1.420 0.780 1.263
O10 -0.861 1.433 0.870
C11 -0.983 2.575 1.575
C12 -2.387 2.764 2.055
O13 -0.065 3.334 1.769
H14 0.056 -2.859 0.193
H15 -0.739 -4.067 -0.839
H16 -1.097 -2.319 -1.015
H17 2.345 -1.658 -2.474
H18 0.706 -1.146 -2.910
H19 2.056 -0.538 -0.368
H20 0.788 2.153 -0.124
H21 1.664 1.548 1.874
H22 1.055 0.025 1.830
H23 -3.020 2.992 1.199
H24 -2.421 3.582 2.766
H25 -2.757 1.847 2.504

Bonds of each atom but hydrogen, with their lengths:
C1: C2 1.504, H14 1.091, H15 1.085, H16 1.089
C2: C1 1.504, O3 1.210, C4 1.524
O3: C2 1.210
C4: C2 1.524, N5 1.443, H17 1.087, H18 1.092
N5: C4 1.443, C6 1.351, H19 1.006
C6: N5 1.351, O7 1.215, C8 1.532
O7: C6 1.215
C8: C6 1.532, N9 1.429, O10 1.436, H20 1.089
N9: C8 1.429, H21 1.011, H22 1.012
O10: C8 1.436, C11 1.348
C11: O10 1.348, C12 1.496, O13 1.207
C12: C11 1.496, H23 1.089, H24 1.084, H25 1.086
O13: C11 1.207

Double bonds: C2=O3, C6=O7, C11=O13

C8 [C@H]: H20, N9, O10 anticlockwise seen from C6

SMILES: CC(=O)CNC(=O)[C@H](N)OC(C)=O

---

atom x y z
C1 -2.113 3.252 -2.317
C2 -1.737 1.797 -2.272
O3 -1.451 1.138 -3.241
N4 -1.730 1.256 -0.990
C5 -1.367 -0.035 -0.725
N6 -1.311 -0.449 0.480
C7 -0.980 -1.813 0.625
O8 -1.377 -2.686 -0.110
C9 -0.099 -2.083 1.827
C10 1.245 -1.436 1.673
C11 2.364 -1.981 1.106
C12 3.470 -1.087 1.087
C13 3.168 0.122 1.644
S14 1.544 0.179 2.183
H15 -1.315 3.848 -1.873
H16 -2.247 3.547 -3.350
H17 -3.026 3.438 -1.755
H18 -1.956 1.834 -0.197
H19 -1.133 -0.635 -1.601
H20 -0.607 -1.702 2.714
H21 0.018 -3.160 1.921
H22 2.389 -2.989 0.718
H23 4.440 -1.333 0.686
H24 3.811 0.977 1.768

Bonds of each atom but hydrogen, with their lengths:
C1: C2 1.503, H15 1.090, H16 1.083, H17 1.088
C2: C1 1.503, O3 1.206, N4 1.391
O3: C2 1.206
N4: C2 1.391, C5 1.367, H18 1.007
C5: N4 1.367, N6 1.275, H19 1.087
N6: C5 1.275, C7 1.411
C7: N6 1.411, O8 1.208, C9 1.515
O8: C7 1.208
C9: C7 1.515, C10 1.500, H20 1.091, H21 1.087
C10: C9 1.500, C11 1.368, S14 1.720
C11: C10 1.368, C12 1.422, H22 1.080
C12: C11 1.422, C13 1.365, H23 1.078
C13: C12 1.365, S14 1.712, H24 1.077
S14: C10 1.720, C13 1.712

Double bonds: C2=O3, C5=N6, C7=O8
Aromatic bonds: C10:C11, C10:S14, C11:C12, C12:C13, C13:S14

C5=N6 E: N4 and C7 on opposite sides

SMILES: CC(=O)N/C=N/C(=O)Cc1cccs1